# Bonds broken and formed (calculated, gas phase, 298.15 K, bond dissociation enthalpies in kcal/mol, ±0.6 kcal/mol)

CC(C)(C)c1ccc2ccc(S)cc2n1 + Cl -> CC(C)(Cl)c1ccc2ccc(S)cc2n1 + C; broken C-C in CC(C)(C)c1ccc2ccc(S)cc2n1 75.3, Cl-H in Cl 103.0; formed C-Cl in CC(C)(Cl)c1ccc2ccc(S)cc2n1 72.2, C-H in C 104.7; ΔH 178.3 - 176.9 = 1.4 kcal/mol